**Bonds broken and formed (calculated, isolated molecules, 298.15 K, bond dissociation enthalpies in kcal/mol, machine-learned potential, ±0.5 kcal/mol)**

NC1CCC1OC(F)(F)F + hydrogen, [H][H] → aminocyclobutane, NC1CCC1 + OC(F)(F)F
Broken: C-O in NC1CCC1OC(F)(F)F 103.5, H-H in hydrogen, [H][H] 104.1
Formed: C-H in aminocyclobutane, NC1CCC1 100.8, O-H in OC(F)(F)F 119.5
ΔH = 207.6 - 220.3 = -12.7 kcal/mol

aminomethylcyclobutane, NCC1CCC1 + bromine, BrBr → NBr + BrCC1CCC1
Broken: N-C in aminomethylcyclobutane, NCC1CCC1 84.6, Br-Br in bromine, BrBr 46.0
Formed: N-Br in NBr 52.1, C-Br in BrCC1CCC1 71.0
ΔH = 130.6 - 123.1 = 7.5 kcal/mol

NCC1CCC1C=O + water, O → hydroxylamine, NO + CC1CCC1C=O
Broken: N-C in NCC1CCC1C=O 85.8, O-H in water, O 118.6
Formed: N-O in hydroxylamine, NO 63.6, C-H in CC1CCC1C=O 100.8
ΔH = 204.4 - 164.4 = 40.0 kcal/mol